# Bond strengths (computed, gas phase, 298.15 K, ±2 kJ/mol)

## COP(=O)(O)OCC1CC1

{"bond": "C-O", "radicals_formed": "methyl radical ([CH3]) + [O]P(=O)(O)OCC1CC1", "bond_dissociation_enthalpy_kj_per_mol": 377.4}
{"bond": "O-P", "radicals_formed": "methoxy radical (C[O]) + O=[P](O)OCC1CC1", "bond_dissociation_enthalpy_kj_per_mol": 467.8}
{"bond": "O-P", "radicals_formed": "CO[P](=O)OCC1CC1 + hydroxyl radical ([OH])", "bond_dissociation_enthalpy_kj_per_mol": 515.5}
{"bond": "O-P", "radicals_formed": "CO[P](=O)O + [O]CC1CC1", "bond_dissociation_enthalpy_kj_per_mol": 472.5}
{"bond": "C-O", "radicals_formed": "COP([O])(=O)O + [CH2]C1CC1", "bond_dissociation_enthalpy_kj_per_mol": 379.0}
{"bond": "C-C", "radicals_formed": "[CH2]OP(=O)(O)OC + [CH]1CC1", "bond_dissociation_enthalpy_kj_per_mol": 418.9}
{"bond": "C-H", "radicals_formed": "[CH2]OP(=O)(O)OCC1CC1 + hydrogen atom ([H])", "bond_dissociation_enthalpy_kj_per_mol": 418.3}
{"bond": "O-H", "radicals_formed": "COP([O])(=O)OCC1CC1 + hydrogen atom ([H])", "bond_dissociation_enthalpy_kj_per_mol": 476.3}
{"bond": "C-H", "radicals_formed": "COP(=O)(O)O[CH]C1CC1 + hydrogen atom ([H])", "bond_dissociation_enthalpy_kj_per_mol": 405.1}
{"bond": "C-H", "radicals_formed": "COP(=O)(O)OC[C]1CC1 + hydrogen atom ([H])", "bond_dissociation_enthalpy_kj_per_mol": 450.7}
{"bond": "C-H", "radicals_formed": "COP(=O)(O)OCC1[CH]C1 + hydrogen atom ([H])", "bond_dissociation_enthalpy_kj_per_mol": 455.7}

## C[Si](C)(C)C(Br)CCC(=O)O

{"bond": "C-Si", "radicals_formed": "methyl radical ([CH3]) + C[Si](C)C(Br)CCC(=O)O", "bond_dissociation_enthalpy_kj_per_mol": 389.3}
{"bond": "C-Si", "radicals_formed": "C[Si](C)C + O=C(O)CC[CH]Br", "bond_dissociation_enthalpy_kj_per_mol": 376.5}
{"bond": "C-Br", "radicals_formed": "C[Si](C)(C)[CH]CCC(=O)O + bromine atom ([Br])", "bond_dissociation_enthalpy_kj_per_mol": 296.1}
{"bond": "C-C", "radicals_formed": "C[Si](C)(C)[CH]Br + [CH2]CC(=O)O", "bond_dissociation_enthalpy_kj_per_mol": 359.8}
{"bond": "C-C", "radicals_formed": "[CH2]C(Br)[Si](C)(C)C + [CH2]C(=O)O", "bond_dissociation_enthalpy_kj_per_mol": 351.3}
{"bond": "C-C", "radicals_formed": "[CH2]CC(Br)[Si](C)(C)C + O=[C]O", "bond_dissociation_enthalpy_kj_per_mol": 395.1}
{"bond": "C-O", "radicals_formed": "C[Si](C)(C)C(Br)CC[C]=O + hydroxyl radical ([OH])", "bond_dissociation_enthalpy_kj_per_mol": 459.8}
{"bond": "C-H", "radicals_formed": "[CH2][Si](C)(C)C(Br)CCC(=O)O + hydrogen atom ([H])", "bond_dissociation_enthalpy_kj_per_mol": 424.6}
{"bond": "C-H", "radicals_formed": "C[Si](C)(C)[C](Br)CCC(=O)O + hydrogen atom ([H])", "bond_dissociation_enthalpy_kj_per_mol": 395.5}
{"bond": "C-H", "radicals_formed": "C[Si](C)(C)C(Br)[CH]CC(=O)O + hydrogen atom ([H])", "bond_dissociation_enthalpy_kj_per_mol": 403.1}
{"bond": "C-H", "radicals_formed": "C[Si](C)(C)C(Br)C[CH]C(=O)O + hydrogen atom ([H])", "bond_dissociation_enthalpy_kj_per_mol": 396.5}
{"bond": "O-H", "radicals_formed": "C[Si](C)(C)C(Br)CCC([O])=O + hydrogen atom ([H])", "bond_dissociation_enthalpy_kj_per_mol": 461.0}

## COC(=O)c1cc(N)n[nH]1

{"bond": "C-O", "radicals_formed": "methyl radical ([CH3]) + Nc1cc(C([O])=O)[nH]n1", "bond_dissociation_enthalpy_kj_per_mol": 376.9}
{"bond": "C-O", "radicals_formed": "methoxy radical (C[O]) + Nc1cc([C]=O)[nH]n1", "bond_dissociation_enthalpy_kj_per_mol": 425.1}
{"bond": "C-C", "radicals_formed": "CO[C]=O + Nc1c[c][nH]n1", "bond_dissociation_enthalpy_kj_per_mol": 480.6}
{"bond": "C-N", "radicals_formed": "COC(=O)c1c[c]n[nH]1 + amino radical ([NH2])", "bond_dissociation_enthalpy_kj_per_mol": 459.1}
{"bond": "C-H", "radicals_formed": "[CH2]OC(=O)c1cc(N)n[nH]1 + hydrogen atom ([H])", "bond_dissociation_enthalpy_kj_per_mol": 415.8}
{"bond": "C-H", "radicals_formed": "COC(=O)c1[c]c(N)n[nH]1 + hydrogen atom ([H])", "bond_dissociation_enthalpy_kj_per_mol": 508.2}
{"bond": "N-H", "radicals_formed": "COC(=O)c1cc([NH])n[nH]1 + hydrogen atom ([H])", "bond_dissociation_enthalpy_kj_per_mol": 381.9}
{"bond": "N-H", "radicals_formed": "COC(=O)C1=CC(N)=N[N]1 + hydrogen atom ([H])", "bond_dissociation_enthalpy_kj_per_mol": 401.1}

## C=CC(=O)OC[SiH3]

{"bond": "C-C", "radicals_formed": "vinyl radical ([CH]=C) + O=[C]OC[SiH3]", "bond_dissociation_enthalpy_kj_per_mol": 438.9}
{"bond": "C-O", "radicals_formed": "C=C[C]=O + [O]C[SiH3]", "bond_dissociation_enthalpy_kj_per_mol": 386.5}
{"bond": "C-O", "radicals_formed": "C=CC([O])=O + [CH2][SiH3]", "bond_dissociation_enthalpy_kj_per_mol": 346.2}
{"bond": "C-Si", "radicals_formed": "[CH2]OC(=O)C=C + [SiH3]", "bond_dissociation_enthalpy_kj_per_mol": 339.3}
{"bond": "C-H", "radicals_formed": "[CH]=CC(=O)OC[SiH3] + hydrogen atom ([H])", "bond_dissociation_enthalpy_kj_per_mol": 470.8}
{"bond": "C-H", "radicals_formed": "C=[C]C(=O)OC[SiH3] + hydrogen atom ([H])", "bond_dissociation_enthalpy_kj_per_mol": 469.9}
{"bond": "C-H", "radicals_formed": "C=CC(=O)O[CH][SiH3] + hydrogen atom ([H])", "bond_dissociation_enthalpy_kj_per_mol": 389.8}
{"bond": "Si-H", "radicals_formed": "C=CC(=O)OC[SiH2] + hydrogen atom ([H])", "bond_dissociation_enthalpy_kj_per_mol": 387.6}